**Molecules in contact, calculated (gas phase, best geometry found, against the relaxed molecules far apart, machine-learned potential, ±0.4 kJ/mol)**

pair                                       interaction energy (kJ/mol)  closest contact
CSC (dimethyl sulfide) with CC (ethane)    -8                           H···H 2.45 Å
C[NH3+] (methylammonium) with C (methane)  -20                          H···H 2.08 Å
CO[C@@H](C)F with Nc1ccccc1 (aniline)      -22                          O···H 2.08 Å

17
CSC and CC, interaction energy -8 kJ/mol
C 1.5043 -0.7871 -1.0083
S 1.9463 0.1502 0.4611
C 1.4999 -1.0729 1.7014
H 2.0836 -1.7067 -1.0655
H 1.7364 -0.1684 -1.8717
H 0.4401 -1.0185 -1.0162
H 1.7290 -0.6476 2.6754
H 0.4361 -1.2997 1.6564
H 2.0779 -1.9853 1.5680
C -1.8669 0.7782 0.2905
C -1.4987 1.3547 -1.0685
H -1.5530 1.4429 1.0935
H -2.9419 0.6270 0.3792
H -1.3817 -0.1832 0.4569
H -1.7944 0.6871 -1.8772
H -0.4246 1.5181 -1.1404
H -1.9925 2.3111 -1.2347

13
C[NH3+] and C, interaction energy -20 kJ/mol
C 1.6878 -0.4016 -0.3867
N 0.3295 -0.7786 -0.8954
H 1.8011 0.6713 -0.4871
H 2.4335 -0.9217 -0.9759
H 1.7521 -0.6940 0.6547
H -0.4026 -0.2916 -0.3696
H 0.1654 -1.7799 -0.8050
H 0.2221 -0.5369 -1.8792
C -1.5872 0.9378 1.0185
H -2.2246 0.2401 0.4752
H -0.8512 0.4094 1.6234
H -1.1042 1.6381 0.3381
H -2.2216 1.5077 1.6890